Heats of reaction, calculated (isolated molecules, 298.15 K, machine-learned potential, ±4 kJ/mol):

| reaction | type | ΔH (kJ/mol) | ΔG (kJ/mol) |
| --- | --- | --- | --- |
| CCc1cccc(S(=O)(=O)NCOC(C)=O)c1 + C ⇌ CC + CCc1cccc(S(=O)(=O)NCOC=O)c1 | exchange of groups with methane | 60.1 | 54.9 |
| CCc1cccc(S(=O)(=O)NCOC(C)=O)c1 + ClCl ⇌ CCc1cccc(S(=O)(=O)NC(Cl)OC(C)=O)c1 + Cl | chlorination of a saturated carbon | -107.0 | -105.6 |
| CCc1cccc(S(=O)(=O)NCOC(C)=O)c1 + ClCl ⇌ CCc1cc(Cl)cc(S(=O)(=O)NCOC(C)=O)c1 + Cl | chlorination of the aromatic ring | -119.6 | -116.9 |
| CCc1cccc(S(=O)(=O)NCOC(C)=O)c1 + ClCl ⇌ CCc1cc(S(=O)(=O)NCOC(C)=O)ccc1Cl + Cl | chlorination of the aromatic ring | -124.1 | -120.1 |
| CCc1cccc(S(=O)(=O)NCOC(C)=O)c1 + O ⇌ CC(=O)O + CCc1cccc(S(=O)(=O)NCO)c1 | hydrolysis of the C(=O)-O bond | 18.5 | 8.4 |
| CCc1cccc(S(=O)(=O)NCOC(C)=O)c1 + O[N+](=O)[O-] ⇌ CCc1cc(S(=O)(=O)NCOC(C)=O)ccc1[N+](=O)[O-] + O | nitration of the aromatic ring with nitric acid | -110.1 | -103.1 |
| CCc1cccc(S(=O)(=O)NCOC(C)=O)c1 + C ⇌ CC + CC(=O)OCNS(=O)(=O)c1cccc(C)c1 | exchange of groups with methane | 13.0 | 6.4 |
| CCc1cccc(S(=O)(=O)NCOC(C)=O)c1 + O[N+](=O)[O-] ⇌ CCc1ccc([N+](=O)[O-])c(S(=O)(=O)NCOC(C)=O)c1 + O | nitration of the aromatic ring with nitric acid | -101.2 | -93.4 |
| CCc1cccc(S(=O)(=O)NCS(C)(=O)=O)c1 + O[N+](=O)[O-] ⇌ CCc1ccc([N+](=O)[O-])c(S(=O)(=O)NCS(C)(=O)=O)c1 + O | nitration of the aromatic ring with nitric acid | -101.2 | -93.3 |
| CCc1cccc(S(=O)(=O)NCS(C)(=O)=O)c1 + ClCl ⇌ CCc1ccc(Cl)c(S(=O)(=O)NCS(C)(=O)=O)c1 + Cl | chlorination of the aromatic ring | -111.1 | -107.7 |
| CCc1cccc(S(=O)(=O)NCS(C)(=O)=O)c1 + O[N+](=O)[O-] ⇌ CCc1cc(S(=O)(=O)NCS(C)(=O)=O)ccc1[N+](=O)[O-] + O | nitration of the aromatic ring with nitric acid | -107.5 | -99.0 |
| CCc1cccc(S(=O)(=O)NCS(C)(=O)=O)c1 + ClCl ⇌ CCc1cccc(S(=O)(=O)NCS(=O)(=O)CCl)c1 + Cl | chlorination of a saturated carbon | -96.0 | -91.0 |
| CCc1cccc(S(=O)(=O)NCS(C)(=O)=O)c1 + ClCl ⇌ CCc1cccc(S(=O)(=O)NC(Cl)S(C)(=O)=O)c1 + Cl | chlorination of a saturated carbon | -106.7 | -103.1 |
| CCc1cccc(S(=O)(=O)NCS(C)(=O)=O)c1 + C ⇌ CC + Cc1cccc(S(=O)(=O)NCS(C)(=O)=O)c1 | exchange of groups with methane | 11.5 | 5.3 |
| CCc1cccc(S(=O)(=O)NCS(C)(=O)=O)c1 + ClCl ⇌ CCc1cc(Cl)cc(S(=O)(=O)NCS(C)(=O)=O)c1 + Cl | chlorination of the aromatic ring | -118.5 | -116.2 |
| CCc1cccc(S(=O)(=O)NCSC)c1 + ClCl ⇌ CCc1cc(S(=O)(=O)NCSC)ccc1Cl + Cl | chlorination of the aromatic ring | -122.7 | -119.1 |
| CCc1cccc(S(=O)(=O)NCSC)c1 + ClCl ⇌ CCc1ccc(Cl)c(S(=O)(=O)NCSC)c1 + Cl | chlorination of the aromatic ring | -112.0 | -108.5 |
| CCc1cccc(S(=O)(=O)NCSC)c1 + O[N+](=O)[O-] ⇌ CCc1cc([N+](=O)[O-])cc(S(=O)(=O)NCSC)c1 + O | nitration of the aromatic ring with nitric acid | -119.7 | -113.0 |
| CCc1cccc(S(=O)(=O)NCSC)c1 + O[N+](=O)[O-] ⇌ CCc1cc(S(=O)(=O)NCSC)ccc1[N+](=O)[O-] + O | nitration of the aromatic ring with nitric acid | -110.1 | -102.1 |
| CCc1cccc(S(=O)(=O)NCSC)c1 + ClCl ⇌ CSCNS(=O)(=O)c1cccc(C(C)Cl)c1 + Cl | chlorination of a saturated carbon | -123.7 | -119.4 |
| CCc1cccc(S(=O)(=O)NCSC)c1 + C ⇌ CC + CSCNS(=O)(=O)c1cccc(C)c1 | exchange of groups with methane | 11.5 | 5.3 |
| CCc1cccc(S(=O)(=O)NCSC)c1 + OO ⇌ CCc1cccc(S(=O)(=O)NCS(C)=O)c1 + O | oxidation of the sulfur atom with hydrogen peroxide | -217.6 | -209.4 |
| CCc1cccc(S(=O)(=O)NCSC)c1 + ClCl ⇌ CCc1cccc(S(=O)(=O)NCSCCl)c1 + Cl | chlorination of a saturated carbon | -114.8 | -109.7 |
| CN(C)CNS(=O)(=O)c1cccc(C(F)(F)F)c1 + ClCl ⇌ CN(C)CNS(=O)(=O)c1ccc(Cl)c(C(F)(F)F)c1 + Cl | chlorination of the aromatic ring | -103.4 | -100.5 |
| CN(C)CNS(=O)(=O)c1cccc(C(F)(F)F)c1 + O[N+](=O)[O-] ⇌ CN(C)CNS(=O)(=O)c1cccc(C(F)(F)F)c1[N+](=O)[O-] + O | nitration of the aromatic ring with nitric acid | -82.7 | -72.8 |
| CN(C)CNS(=O)(=O)c1cccc(C(F)(F)F)c1 + C ⇌ Cc1cccc(S(=O)(=O)NCN(C)C)c1 + FC(F)F | exchange of groups with methane | 19.9 | 8.1 |
| CN(C)CNS(=O)(=O)c1cccc(C(F)(F)F)c1 + ClCl ⇌ CN(CCl)CNS(=O)(=O)c1cccc(C(F)(F)F)c1 + Cl | chlorination of a saturated carbon | -141.8 | -137.3 |
| CN(C)CNS(=O)(=O)c1cccc(C(F)(F)F)c1 + ClCl ⇌ CN(C)C(Cl)NS(=O)(=O)c1cccc(C(F)(F)F)c1 + Cl | chlorination of a saturated carbon | -143.3 | -139.4 |
| CN(C)CNS(=O)(=O)c1cccc(C(F)(F)F)c1 + ClCl ⇌ CN(C)CNS(=O)(=O)c1cc(C(F)(F)F)ccc1Cl + Cl | chlorination of the aromatic ring | -107.0 | -103.8 |
| CN(C)CNS(=O)(=O)c1cccc(C(F)(F)F)c1 + O[N+](=O)[O-] ⇌ CN(C)CNS(=O)(=O)c1ccc([N+](=O)[O-])c(C(F)(F)F)c1 + O | nitration of the aromatic ring with nitric acid | -87.5 | -80.4 |
| CN(C)CNS(=O)(=O)c1cccc(CO)c1 + O[N+](=O)[O-] ⇌ CN(C)CNS(=O)(=O)c1cc(CO)ccc1[N+](=O)[O-] + O | nitration of the aromatic ring with nitric acid | -102.5 | -94.9 |
| CN(C)CNS(=O)(=O)c1cccc(CO)c1 + ClCl ⇌ CN(C)C(Cl)NS(=O)(=O)c1cccc(CO)c1 + Cl | chlorination of a saturated carbon | -147.9 | -144.1 |
| CN(C)CNS(=O)(=O)c1cccc(CO)c1 + ClCl ⇌ CN(CCl)CNS(=O)(=O)c1cccc(CO)c1 + Cl | chlorination of a saturated carbon | -143.1 | -139.3 |
| CN(C)CNS(=O)(=O)c1cccc(CO)c1 ⇌ CN(C)CNS(=O)(=O)c1cccc(C=O)c1 + [H][H] | loss of hydrogen from the alcohol | 60.1 | 25.4 |
| CN(C)CNS(=O)(=O)c1cccc(CO)c1 + ClCl ⇌ CN(C)CNS(=O)(=O)c1ccc(Cl)c(CO)c1 + Cl | chlorination of the aromatic ring | -124.6 | -121.1 |
| CN(C)CNS(=O)(=O)c1cccc(CO)c1 + O[N+](=O)[O-] ⇌ CN(C)CNS(=O)(=O)c1cccc(CO)c1[N+](=O)[O-] + O | nitration of the aromatic ring with nitric acid | -105.1 | -94.2 |
| CN(C)CNS(=O)(=O)c1cccc(CO)c1 + ClCl ⇌ CN(C)CNS(=O)(=O)c1cccc(CO)c1Cl + Cl | chlorination of the aromatic ring | -115.7 | -109.9 |
| CN(C)CNS(=O)(=O)c1cccc(CO)c1 + C ⇌ CO + Cc1cccc(S(=O)(=O)NCN(C)C)c1 | exchange of groups with methane | 16.2 | 5.6 |
| CN(C)CNS(=O)(=O)c1cccc(O)c1 + ClCl ⇌ CN(C)C(Cl)NS(=O)(=O)c1cccc(O)c1 + Cl | chlorination of a saturated carbon | -144.8 | -141.4 |
| CN(C)CNS(=O)(=O)c1cccc(O)c1 + O[N+](=O)[O-] ⇌ CN(C)CNS(=O)(=O)c1cc(O)ccc1[N+](=O)[O-] + O | nitration of the aromatic ring with nitric acid | -102.9 | -91.6 |
| CN(C)CNS(=O)(=O)c1cccc(O)c1 + O[N+](=O)[O-] ⇌ CN(C)CNS(=O)(=O)c1cccc(O)c1[N+](=O)[O-] + O | nitration of the aromatic ring with nitric acid | -109.9 | -99.6 |
| CN(C)CNS(=O)(=O)c1cccc(O)c1 + ClCl ⇌ CN(C)CNS(=O)(=O)c1ccc(Cl)c(O)c1 + Cl | chlorination of the aromatic ring | -124.9 | -121.6 |
| CN(C)CNS(=O)(=O)c1cccc(O)c1 + ClCl ⇌ CN(CCl)CNS(=O)(=O)c1cccc(O)c1 + Cl | chlorination of a saturated carbon | -145.3 | -141.2 |
| CN(C)CNS(=O)(=O)c1cccc(O)c1 + ClCl ⇌ CN(C)CNS(=O)(=O)c1cccc(O)c1Cl + Cl | chlorination of the aromatic ring | -117.5 | -113.0 |